# Conformers, computed (gas phase, atoms numbered as in the SMILES, hydrogens last, ±0.4 kJ/mol)

## CC(C)(C)[C@H]1CC[C@@H]1c1ccccc1

conformer: shape, relative energy (kJ/mol)
1: C1-C2-C5-C6 -178°; C7-C8-C9-C10 -53°, 0.00
2: C1-C2-C5-C6 -172°; C7-C8-C9-C10 146°, 8.46

## CC(C)(C)[C@H]1CC[C@H]1c1cccs1

1: C1-C2-C5-C6 66°; C7-C8-C9-C10 -159°, 0.00
2: C1-C2-C5-C6 -172°; C7-C8-C9-C10 16°, 3.07

## CC(C)[C@H]1CC[C@H]1Br

1: C1-C2-C4-C5 64°, 0.00
2: C1-C2-C4-C5 80°, 6.78
3: C1-C2-C4-C5 177°, 7.86
4: C1-C2-C4-C5 -53°, 13.36
5: C1-C2-C4-C5 -24°, 15.46

## CC(C)[C@H]1CC[C@@H]1Br

1: C1-C2-C4-C5 67°, 0.00
2: C1-C2-C4-C5 68°, 4.91
3: C1-C2-C4-C5 -50°, 14.74

## CC(C)[C@H]1CC[C@@H]1C#N

1: C1-C2-C4-C5 -170°, 0.00
2: C1-C2-C4-C5 68°, 6.30
3: C1-C2-C4-C5 -169°, 8.81
4: C1-C2-C4-C5 -175°, 12.10
5: C1-C2-C4-C5 75°, 12.39

## CC(C)[C@@H]1CC[C@@H]1C(C)C

1: C1-C2-C4-C5 42°; C6-C7-C8-C9 -179°, 0.00
2: C1-C2-C4-C5 49°; C6-C7-C8-C9 172°, 7.46
3: C1-C2-C4-C5 175°; C6-C7-C8-C9 78°, 8.51
4: C1-C2-C4-C5 36°; C6-C7-C8-C9 -50°, 17.73